Computed reaction thermochemistry (gas phase, 298.15 K, from a machine-learned potential, ±0.8 kcal/mol):

reaction: type, reaction enthalpy (kcal/mol), ΔG (kcal/mol), log10 K
COCNC(=O)NCC(=O)OC + O (water) = COC(=O)CN + COCNC(=O)O: hydrolysis of the C(=O)-N bond, 3.5, 1.1, -0.8
COCNC(=O)NCC(=O)OC + ClCl (chlorine) = COC(=O)CNC(=O)NC(Cl)OC + Cl (hydrogen chloride): chlorination of a saturated carbon, -30.5, -29.8, 21.8
CN(C)c1ccncc1C(F)(F)F + ClCl (chlorine) = CN(CCl)c1ccncc1C(F)(F)F + Cl (hydrogen chloride): chlorination of a saturated carbon, -32.5, -32.0, 23.4
CN(C)c1ccncc1C(F)(F)F + ClCl (chlorine) = CN(C)c1c(Cl)cncc1C(F)(F)F + Cl (hydrogen chloride): chlorination of the aromatic ring, -25.1, -25.0, 18.3
CC(C)N1CCC(C=O)C1 + C (methane) = C=O (formaldehyde) + CC1CCN(C(C)C)C1: exchange of groups with methane, 10.8, 9.8, -7.2
CC(C)N1CCC(C=O)C1 + NO (hydroxylamine) = CC(C)N1CCC(C=NO)C1 + O (water): oxime formation, -12.9, -11.3, 8.3
C#CCCCCC(C)=O + C (methane) = C#C (acetylene) + CCCCCC(C)=O: exchange of groups with methane, 7.6, 7.3, -5.3
C#CCCCCC(C)=O + C (methane) = C#CCCCCC=O + CC (ethane): exchange of groups with methane, 10.0, 9.5, -7.0
C=COC(C=C)c1ccc(C)cc1 + O[N+](=O)[O-] (nitric acid) = C=COC(C=C)c1ccc(C)cc1[N+](=O)[O-] + O (water): nitration of the aromatic ring with nitric acid, -28.3, -26.4, 19.4
C=COC(C=C)c1ccc(C)cc1 + C (methane) = C=CC (propene) + C=COCc1ccc(C)cc1: exchange of groups with methane, 4.9, 2.2, -1.6
COc1ccc(C(CBr)C(=O)O)cc1 + CO (methanol) = COC(=O)C(CBr)c1ccc(OC)cc1 + O (water): esterification with methanol, -5.5, -4.1, 3.0
COc1ccc(C(CBr)C(=O)O)cc1 = C=C(C(=O)O)c1ccc(OC)cc1 + Br (hydrogen bromide): loss of hydrogen bromide, 14.6, 4.0, -2.9